## Calculated geometry (gas phase, Å, at the energy minimum)

21
C9H10O2
C 3.502 -0.623 1.959
C -1.258 -1.655 -2.019
C 0.664 0.495 -0.060
H 1.344 -0.349 -0.044
O -1.123 1.666 -1.076
H -1.424 -0.951 1.092
H -2.692 -0.001 0.347
H -1.875 -2.541 -1.960
C 1.797 1.428 1.918
O 1.881 2.301 2.760
C 2.727 0.301 1.932
H 0.173 0.419 -2.104
C 0.773 1.456 0.861
C -1.240 -0.756 -1.034
H -1.783 1.628 -1.771
H -2.697 -1.764 0.170
H 4.194 -1.428 1.999
H 0.110 2.309 0.873
C -2.064 -0.881 0.211
H -0.650 -1.528 -2.905
C -0.361 0.472 -1.148

Structure: C#CC(=O)/C=C/[C@H](O)C(=C)C